## Heats of reaction (calculated, isolated molecules, 298.15 K, ±0.6 kcal/mol)

| reaction | heat of reaction (kcal/mol) |
| --- | --- |
| Oc1nc(C(F)(F)F)cs1 + ClCl → Oc1nc(C(F)(F)F)c(Cl)s1 + Cl | -20.9 |
| Oc1nc(C(F)(F)F)cs1 + O[N+](=O)[O-] → O=[N+]([O-])c1sc(O)nc1C(F)(F)F + O | -17.5 |
| Oc1nc(C(F)(F)F)cs1 + C → Cc1csc(O)n1 + FC(F)F | 2.2 |
| Sc1csc(-c2ccccc2)n1 + O[N+](=O)[O-] → O=[N+]([O-])c1ccccc1-c1nc(S)cs1 + O | -23.7 |
| Sc1csc(-c2ccccc2)n1 + O[N+](=O)[O-] → O=[N+]([O-])c1cccc(-c2nc(S)cs2)c1 + O | -29.8 |
| Sc1csc(-c2ccccc2)n1 + ClCl → Sc1csc(-c2ccccc2Cl)n1 + Cl | -26.8 |
| Sc1csc(-c2ccccc2)n1 + ClCl → Sc1csc(-c2ccc(Cl)cc2)n1 + Cl | -29.2 |
| Sc1csc(Br)n1 + Cl → Sc1csc(Cl)n1 + Br | 1.2 |
| Sc1csc(Br)n1 + ClCl → Sc1nc(Br)sc1Cl + Cl | -24.6 |
| Sc1csc(Br)n1 + O[N+](=O)[O-] → O=[N+]([O-])c1sc(Br)nc1S + O | -25.1 |
| Sc1csc(C2CC2)n1 + [H][H] → CCCc1nc(S)cs1 | -35.0 |
| Sc1csc(C2CC2)n1 + ClCl → Sc1csc(C2CC2Cl)n1 + Cl | -27.7 |
| Sc1csc(C2CC2)n1 + ClCl → Sc1nc(C2CC2)sc1Cl + Cl | -25.0 |
| Sc1csc(C2CC2)n1 + O[N+](=O)[O-] → O=[N+]([O-])c1sc(C2CC2)nc1S + O | -27.1 |
| Sc1csc(C2CC2)n1 + ClCl → Sc1csc(C2(Cl)CC2)n1 + Cl | -27.7 |
| Sc1csc(C2CC2)n1 + [H][H] → CC(C)c1nc(S)cs1 | -36.4 |
| Sc1csc(Cl)n1 + O[N+](=O)[O-] → O=[N+]([O-])c1sc(Cl)nc1S + O | -25.3 |
| Sc1csc(Cl)n1 + ClCl → Sc1nc(Cl)sc1Cl + Cl | -24.6 |
| Sc1cscn1 + O[N+](=O)[O-] → O=[N+]([O-])c1nc(S)cs1 + O | -22.8 |
| Sc1cscn1 + ClCl → Sc1ncsc1Cl + Cl | -24.5 |
| Sc1cscn1 + O[N+](=O)[O-] → O=[N+]([O-])c1scnc1S + O | -25.2 |
| Sc1cscn1 + ClCl → Sc1csc(Cl)n1 + Cl | -26.3 |
| Sc1nc(-c2ccccc2)cs1 + ClCl → Sc1nc(-c2ccccc2)c(Cl)s1 + Cl | -23.3 |
| Sc1nc(-c2ccccc2)cs1 + O[N+](=O)[O-] → O=[N+]([O-])c1ccccc1-c1csc(S)n1 + O | -25.4 |
| Sc1nc(-c2ccccc2)cs1 + O[N+](=O)[O-] → O=[N+]([O-])c1sc(S)nc1-c1ccccc1 + O | -21.2 |
| Sc1nc(-c2ccccc2)cs1 + ClCl → Sc1nc(-c2cccc(Cl)c2)cs1 + Cl | -29.4 |
| Sc1nc(Br)cs1 + ClCl → Sc1nc(Br)c(Cl)s1 + Cl | -23.6 |
| Sc1nc(Br)cs1 + Cl → Sc1nc(Cl)cs1 + Br | 1.0 |
| Sc1nc(Br)cs1 + O[N+](=O)[O-] → O=[N+]([O-])c1sc(S)nc1Br + O | -20.9 |